Electron affinities of radicals, calculated (isolated molecules, 298.15 K, machine-learned potential, ±0.4 kcal/mol)

{"radical": "CC(C)([NH])C[N+](=O)[O-]", "anion": "CC(C)([NH-])C[N+](=O)[O-]", "electron_affinity_kcal_per_mol": 38.0}
{"radical": "CC(C)(O)[CH]C#N", "anion": "CC(C)(O)[CH-]C#N", "electron_affinity_kcal_per_mol": 43.8}
{"radical": "CC(C)(O)[CH]C=O", "anion": "CC(C)(O)[CH-]C=O", "electron_affinity_kcal_per_mol": 52.4}
{"radical": "CC(C)([O])CC=O", "anion": "CC(C)([O-])CC=O", "electron_affinity_kcal_per_mol": 56.5}
{"radical": "CC(C)([O])CBr", "anion": "CC(C)([O-])CBr", "electron_affinity_kcal_per_mol": 59.4}
{"radical": "CC(C)([O])CC#N", "anion": "CC(C)([O-])CC#N", "electron_affinity_kcal_per_mol": 60.3}